Distorted molecules: calculated positions (Å) and forces (eV/Å, ±0.009); atoms in the order of the SMILES, hydrogens last

O=C(Cl)CCC(=O)Oc1ccccc1

Energy above the relaxed shape: 0.322 eV

23
positions, forces
O -2.039 -2.175 1.564 -0.908 0.584 -0.207
C -3.065 -1.697 1.165 1.164 -0.602 0.027
Cl -4.407 -2.748 0.713 -0.212 -0.037 0.032
C -3.348 -0.247 0.929 0.322 0.555 -0.666
C -2.110 0.624 1.201 0.029 -1.197 0.794
C -0.992 0.268 0.243 -1.154 0.888 -0.880
O -1.150 -0.215 -0.840 -0.230 -0.624 -0.231
O 0.169 0.747 0.659 0.055 0.880 1.788
C 1.284 0.564 -0.084 1.535 -1.573 -1.430
C 1.741 -0.765 -0.303 0.400 1.432 0.203
C 2.909 -0.965 -1.021 -0.072 1.778 -0.249
C 3.621 0.135 -1.592 -2.863 -0.083 1.943
C 3.137 1.430 -1.387 -0.517 -0.957 0.476
C 1.965 1.643 -0.616 0.529 -0.561 -0.453
H -3.687 -0.121 -0.118 0.239 -0.206 0.488
H -4.190 0.039 1.543 -0.178 0.099 0.277
H -2.368 1.679 1.143 0.176 0.018 -0.184
H -1.722 0.420 2.214 -0.283 0.235 -0.336
H 1.232 -1.569 0.184 -0.278 -0.369 -0.004
H 3.264 -1.948 -1.147 0.430 -0.974 -0.180
H 4.488 -0.050 -2.107 1.843 -0.258 -1.212
H 3.662 2.253 -1.824 0.107 0.426 -0.053
H 1.579 2.623 -0.455 -0.129 0.545 0.060

CCc1ncccc1C(C)(C)C

Energy above the relaxed shape: 0.360 eV

29
positions, forces
C -1.063 1.818 -2.222 -0.011 -0.008 -0.035
C -0.488 0.419 -2.009 0.018 0.017 -0.017
C -1.034 -0.207 -0.747 -0.025 -0.013 0.016
N -2.334 -0.512 -0.878 0.018 0.008 -0.001
C -2.994 -1.035 0.151 0.012 -0.003 0.002
C -2.394 -1.283 1.373 -0.008 0.000 -0.010
C -1.048 -0.978 1.508 -0.007 0.004 0.001
C -0.317 -0.432 0.450 0.008 0.032 0.016
C 1.178 -0.134 0.626 -0.161 -0.046 -0.036
C 1.649 -0.437 2.052 0.023 -0.019 -0.018
C 1.482 1.350 0.382 0.024 -0.015 0.025
C 2.010 -1.031 -0.301 -5.767 -1.194 -0.767
H -0.779 2.488 -1.410 0.008 0.005 0.010
H -2.150 1.769 -2.254 0.004 0.002 0.001
H -0.706 2.245 -3.158 -0.008 -0.010 0.022
H 0.595 0.459 -2.018 -0.015 -0.006 0.001
H -0.796 -0.220 -2.838 0.005 0.008 0.009
H -4.039 -1.264 -0.017 -0.009 0.003 0.000
H -2.956 -1.704 2.193 -0.003 -0.006 0.006
H -0.570 -1.171 2.455 0.007 -0.003 0.003
H 1.529 -1.490 2.306 -0.004 0.016 0.006
H 1.122 0.165 2.793 0.009 -0.002 -0.007
H 2.711 -0.200 2.125 -0.002 0.001 0.011
H 0.914 1.968 1.078 0.006 0.002 -0.004
H 2.543 1.537 0.553 -0.008 0.008 -0.002
H 1.245 1.678 -0.625 -0.002 0.005 -0.021
H 2.945 -0.842 -0.182 6.100 1.264 0.806
H 1.843 -2.080 -0.054 -0.105 -0.016 -0.020
H 1.771 -0.898 -1.353 -0.104 -0.031 0.005

FC[C@H]1N[C@H]1c1ccc(C(F)(F)F)cc1

Energy above the relaxed shape: 7.873 eV

24
positions, forces
F 2.507 0.454 2.076 2.605 0.796 -0.858
C 1.829 -0.681 2.116 0.841 -4.964 4.942
C 2.010 -1.881 1.146 3.026 5.011 0.675
N 0.826 -2.638 0.936 -1.675 2.805 1.651
C 1.221 -1.700 -0.063 -0.059 1.593 -4.617
C 0.204 -0.489 -0.386 4.171 -0.675 -2.319
C 0.681 0.658 -1.332 -4.732 -3.888 5.616
C -0.203 1.640 -1.417 -3.251 -4.259 1.922
C -1.666 1.313 -0.936 7.406 13.354 -6.776
C -2.509 2.577 -1.161 1.146 -2.250 0.350
F -2.280 3.367 -2.197 1.361 1.041 0.469
F -2.701 3.257 -0.019 0.040 0.462 -0.779
F -3.564 1.954 -1.515 -5.575 -0.451 -0.606
C -2.071 0.465 -0.176 -2.519 -9.838 5.257
C -1.065 -0.585 -0.041 -2.496 -3.491 5.350
H 0.921 -0.312 2.322 -4.350 0.253 -0.893
H 1.827 -1.244 3.322 1.153 1.463 -2.825
H 3.112 -2.199 0.910 -2.302 0.061 1.035
H 1.231 -3.419 0.675 1.159 -5.754 -1.488
H 1.874 -2.100 -0.998 -2.178 0.858 1.813
H 1.591 0.568 -1.684 4.320 0.100 -1.860
H 0.115 2.249 -2.131 -0.114 3.870 -2.611
H -3.122 0.265 0.163 1.354 0.615 -0.260
H -1.313 -1.640 0.893 0.668 3.287 -3.186

CC#C[SiH2]OCNC(C)=O

Energy above the relaxed shape: 4.241 eV

21
positions, forces
C -1.861 2.184 2.909 -3.120 5.234 -1.550
C -0.798 1.471 2.399 -3.823 2.866 1.812
C -0.174 0.587 2.013 6.753 -6.866 -4.278
Si 1.214 -0.551 1.190 2.309 4.783 7.484
O 0.663 -1.696 0.415 -3.857 -4.273 -4.539
C -0.473 -1.319 -0.533 0.722 1.651 3.922
N -0.277 -0.167 -1.206 0.891 5.525 -3.487
C 0.551 0.018 -2.437 -1.894 -8.903 6.602
C 1.128 -1.291 -2.739 4.815 -0.005 -4.672
O 0.755 1.018 -2.884 1.063 8.113 -3.737
H -1.575 2.735 3.760 0.432 0.889 1.076
H -2.843 1.810 3.175 0.281 -1.260 -0.276
H -2.195 3.059 2.096 0.938 -1.922 1.926
H 2.239 0.265 0.603 0.166 0.615 -0.705
H 1.999 -1.149 2.470 -0.950 0.522 -1.472
H -1.365 -1.261 0.035 -0.638 0.328 1.139
H -0.622 -2.113 -1.090 0.021 -3.843 -3.066
H -0.578 0.844 -1.006 0.010 -2.560 0.767
H 0.487 -1.938 -3.228 -1.891 -1.311 -0.557
H 1.672 -1.857 -1.987 -0.146 0.555 0.263
H 1.946 -1.151 -3.785 -2.084 -0.137 3.347